**Tautomers, computed (gas phase, 298.15 K, from a machine-learned potential, ±0.4 kcal/mol)**

tautomer A: tautomer B | ΔH (A to B) (kcal/mol) | ΔG (A to B) (kcal/mol)
OC=C1CCCC1F: O=CC1CCCC1F | -6.6 | -7.0
NCC1=C(O)OCC1: NCC1CCOC1=O | -22.1 | -22.1
COc1ccc[nH]c1=N: COc1cccnc1N | -12.9 | -12.9
COc1cc(C)[nH]n1: COc1cc(C)n[nH]1 | 2.3 | 2.5
COC(O)=C1OCOO1: COC(=O)C1OCOO1 | -30.8 | -30.3
CN(C)C1=CCNN1: CN(C)C1=NNCC1 | -14.4 | -14.5
O=C1CSC=C1F: Oc1cscc1F | -2.3 | -2.0